Computed effects of one substituent (gas phase)

Length of the C-N bond:

substituent	molecule	length of the C-N bond (Å)
cyano	N#CC(CN)CN	1.459
ethynyl	C#CC(CN)CN	1.460
amino	NCC(N)CN	1.460
H	NCCCN	1.462
4-nitrophenyl	NCC(CN)c1ccc([N+](=O)[O-])cc1	1.463
aminomethyl	NCC(CN)CN	1.465
hydroxy	NCC(O)CN	1.465
cyclopropyl	NCC(CN)C1CC1	1.466

Length of the C-Si bond:

substituent	molecule	length of the C-Si bond (Å)
methoxy	C=CCC[SiH2]OC	1.854
carbamoyl	C=CCC[SiH2]C(N)=O	1.865
dimethylamino	C=CCC[SiH2]N(C)C	1.866
H	C=CCC[SiH3]	1.870
fluoromethyl	C=CCC[SiH2]CF	1.871
tert-butyl	C=CCC[SiH2]C(C)(C)C	1.873
cyclobutyl	C=CCC[SiH2]C1CCC1	1.873
4-(trifluoromethyl)phenyl	C=CCC[SiH2]c1ccc(C(F)(F)F)cc1	1.875
4-aminophenyl	C=CCC[SiH2]c1ccc(N)cc1	1.878
hydroxymethyl	C=CCC[SiH2]CO	1.880

Length of the C:C bond:

substituent	molecule	length of the C:C bond (Å)
fluoro	C#Cc1nc(F)cs1	1.362
trifluoromethyl	C#Cc1nc(C(F)(F)F)cs1	1.363
nitro	C#Cc1nc([N+](=O)[O-])cs1	1.363
methylsulfonyl	C#Cc1nc(S(C)(=O)=O)cs1	1.364
hydroxymethyl	C#Cc1nc(CO)cs1	1.364
chloro	C#Cc1nc(Cl)cs1	1.365
carboxy	C#Cc1nc(C(=O)O)cs1	1.365
aminomethyl	C#Cc1nc(CN)cs1	1.366
methyl	C#Cc1nc(C)cs1	1.367
benzyl	C#Cc1nc(Cc2ccccc2)cs1	1.367
hydroxy	C#Cc1nc(O)cs1	1.367
acetoxy	C#Cc1nc(OC(C)=O)cs1	1.368
methoxycarbonyl	C#Cc1nc(C(=O)OC)cs1	1.368
mercapto	C#Cc1nc(S)cs1	1.368
acetyl	C#Cc1nc(C(C)=O)cs1	1.370
formyl	C#Cc1nc(C=O)cs1	1.370
vinyl	C#Cc1nc(C=C)cs1	1.371
ethynyl	C#Cc1csc(C#C)n1	1.372
amino	C#Cc1nc(N)cs1	1.372
dimethylamino	C#Cc1nc(N(C)C)cs1	1.378